Electron affinities of radicals, calculated (isolated molecules, 298.15 K, machine-learned potential, ±2 kJ/mol):

{"radical": "COC1OC[N]C1[Si](C)(C)C", "anion": "COC1OC[N-]C1[Si](C)(C)C", "electron_affinity_kj_per_mol": 115}
{"radical": "C#C[CH]C(=O)Nc1ccccc1", "anion": "C#C[CH-]C(=O)Nc1ccccc1", "electron_affinity_kj_per_mol": 217}
{"radical": "COC([O])Cc1cccs1", "anion": "COC([O-])Cc1cccs1", "electron_affinity_kj_per_mol": 259}
{"radical": "C#CCC(=O)[N]c1ccccc1", "anion": "C#CCC(=O)[N-]c1ccccc1", "electron_affinity_kj_per_mol": 275}
{"radical": "FC(F)(F)OC1=CC=N[N]1", "anion": "FC(F)(F)Oc1ccn[n-]1", "electron_affinity_kj_per_mol": 316}
{"radical": "C=C(C)CC([O])(C#N)SC", "anion": "C=C(C)CC([O-])(C#N)SC", "electron_affinity_kj_per_mol": 330}
{"radical": "[C]#CCC(=O)Nc1ccccc1", "anion": "[C-]#CCC(=O)Nc1ccccc1", "electron_affinity_kj_per_mol": 356}
{"radical": "[O]P(=O)(O)OC(CO)[N+](=O)[O-]", "anion": "O=[N+]([O-])C(CO)OP(=O)([O-])O", "electron_affinity_kj_per_mol": 502}